Calculated reaction enthalpies from bond strengths (isolated molecules, 298.15 K, bond dissociation enthalpies in kcal/mol, from a machine-learned potential, ±0.5 kcal/mol)

C=CCOC=CC(=O)O + methane, C → acetic acid, CC(=O)O + C=CCOC=C; broken C-C in C=CCOC=CC(=O)O 108.4, C-H in methane, C 104.7; formed C-C in acetic acid, CC(=O)O 93.8, C-H in C=CCOC=C 112.9; ΔH 213.1 - 206.7 = 6.4 kcal/mol

C=CCOC=CCF + bromine, BrBr → hydrogen bromide, Br + C=CC(Br)OC=CCF; broken H-C in C=CCOC=CCF 83.2, Br-Br in bromine, BrBr 46.0; formed H-Br in hydrogen bromide, Br 87.2, C-Br in C=CC(Br)OC=CCF 54.3; ΔH 129.2 - 141.5 = -12.3 kcal/mol